Geometry, computed (isolated molecules, Å, at the energy minimum)

16
C4H7BrO3S
C -0.820 1.082 -0.119
O 0.537 0.677 -0.212
H -1.799 -0.743 -2.009
H -1.127 1.436 -1.100
O -3.271 0.220 0.141
O 0.793 1.040 2.002
C -1.515 -1.303 -1.120
H 3.213 0.290 1.618
H -0.452 -1.540 -1.117
C 2.611 0.122 0.734
H -0.963 1.839 0.646
H 3.067 0.540 -0.156
S -1.903 -0.317 0.327
Br 2.504 -1.795 0.460
H -2.103 -2.214 -1.046
C 1.227 0.664 0.951
SMILES: C[S@](=O)COC(=O)CBr

20
C6H9NO3S
H -3.037 -1.095 -1.094
H -0.402 2.516 0.825
O 0.277 1.034 -0.448
N -2.166 -3.961 -2.062
C 2.925 0.997 1.045
C -2.191 -1.692 -0.758
H 3.417 1.930 0.778
H -2.337 -1.883 0.303
H -0.034 -1.512 -0.608
H 1.160 2.820 -0.015
H 3.542 0.436 1.742
C -0.901 0.374 -0.255
H 2.703 0.396 0.166
C 0.525 2.079 0.463
O 0.727 0.049 2.130
C -2.191 -2.964 -1.479
H -0.706 -0.755 -2.039
C -0.884 -0.940 -0.980
O -1.817 0.814 0.379
S 1.391 1.355 1.907
SMILES: C[S@](=O)COC(=O)CCC#N

18
C4H9NO3S
H -0.921 -2.103 -1.673
H 0.064 -0.604 2.323
N -1.638 -0.710 -3.051
S 0.786 1.544 1.559
H 2.427 0.023 2.352
C -0.272 0.061 1.531
H 2.356 0.055 0.555
O -1.832 0.628 -0.542
H -1.286 0.411 1.704
H -2.609 -0.803 -2.786
C 2.339 0.650 1.466
H -1.511 0.263 -3.294
O -0.156 -0.629 0.298
H 0.259 -0.944 -2.216
H 3.134 1.390 1.448
C -0.789 -1.053 -1.936
C -1.015 -0.238 -0.681
O 0.664 2.058 2.943
SMILES: C[S@](=O)COC(=O)CN

22
C5H10O5S2
O -0.716 -1.234 1.909
H 2.060 -0.519 -2.079
H 1.623 -2.147 -0.031
C 0.142 -1.052 1.093
H -2.269 1.258 1.636
C 1.030 -0.174 -2.089
H 0.724 0.057 -3.107
C 0.544 -2.018 0.015
O 0.231 -2.618 -2.475
H 1.520 1.569 2.202
O 0.894 0.068 1.003
S -0.309 2.459 1.009
H -0.014 0.793 2.733
C 0.577 1.133 1.885
C -1.834 1.577 0.691
O 0.381 2.619 -0.295
H -1.651 0.731 0.032
H 0.050 -2.973 0.174
S -0.020 -1.504 -1.613
H -2.489 2.291 0.197
O -1.353 -0.999 -1.451
H 0.876 0.685 -1.439
SMILES: C[S@](=O)COC(=O)CS(C)(=O)=O

21
C5H10O4S2
H -2.131 1.059 0.570
S -2.762 -1.128 -0.196
C 1.540 -0.021 1.505
H 3.329 0.364 -1.696
O -4.120 -0.599 -0.471
H -2.048 -1.240 -2.415
H 3.556 1.275 -0.180
O 1.399 -1.500 -0.696
H 1.952 1.266 -0.988
C -1.709 -0.657 -1.563
H 2.161 0.781 1.898
O 0.081 1.523 0.389
C 2.853 0.696 -0.777
H 1.401 -0.802 2.247
H -1.838 0.407 -1.756
C 0.218 0.518 1.034
H -2.751 -0.006 1.877
O -0.783 -0.291 1.423
H -0.673 -0.909 -1.329
S 2.426 -0.802 0.112
C -2.098 0.066 1.011
SMILES: C[S@](=O)COC(=O)C[S@](C)=O

22
C6H12O3S
C -0.859 -0.196 2.066
H 1.399 -1.959 -0.379
O 1.343 0.287 1.250
O -0.381 0.182 -0.202
C 0.485 0.577 -1.292
C 1.947 -1.507 -1.211
H -0.148 1.180 -1.937
H -0.348 -0.573 2.947
H 1.290 1.192 -0.897
H -1.579 -0.929 1.708
C 1.020 -0.627 -2.036
C -2.947 1.435 1.253
H 2.797 -0.298 0.022
C 0.171 0.109 1.015
H 1.571 -0.253 -2.902
H -2.466 1.570 0.290
S -1.734 1.303 2.578
H 2.312 -2.322 -1.836
H -3.553 2.309 1.482
H -3.586 0.554 1.232
H 0.184 -1.225 -2.407
O 3.082 -0.809 -0.745
SMILES: CSCC(=O)OCCCO